Computed positions (Å), a relaxed molecule. Atoms in no particular order

{"atoms": ["H", "C", "C", "C", "C", "H", "O", "H", "H", "C", "H", "O", "H", "F", "H", "C", "C", "C", "H", "C", "O", "C", "H", "H", "C", "C", "H"],
 "positions": [[-2.47, 0.72, 2.62], [-0.78, -1.74, 0.85], [-2.19, 0.26, 1.67], [2.37, 1.21, -0.29], [1.9, 0.12, 0.43], [1.43, 0.24, -3.4], [-1.71, -2.23, 0.26], [0.57, -1.7, -2.1], [-2.29, 0.12, -1.11], [-1.02, -0.65, 1.91], [-1.21, 1.57, -1.45], [-0.26, -0.56, 2.85], [-3.03, -0.3, 1.26], [2.63, 2.27, -2.37], [2.03, 0.09, 1.51], [1.26, -0.94, -0.21], [0.67, -2.09, 0.58], [1.55, 0.19, -2.33], [0.7, -3.02, 0.02], [-1.88, 1.06, -0.77], [-2.81, 1.91, -0.09], [2.18, 1.22, -1.66], [2.88, 2.03, 0.19], [-1.01, 2.0, 1.01], [1.08, -0.89, -1.59], [-1.77, 1.31, 0.67], [1.19, -2.2, 1.53]]}

Bonds of each atom but hydrogen, with their lengths:
C2: O7 1.21, C10 1.54, C17 1.52
C3: H1 1.09, C10 1.50, H13 1.09, C26 1.51
C4: C5 1.39, C22 1.38, H23 1.08
C5: C4 1.39, H15 1.09, C16 1.39
O7: C2 1.21
C10: C2 1.54, C3 1.50, O12 1.21
O12: C10 1.21
F14: C22 1.35
C16: C5 1.39, C17 1.51, C25 1.39
C17: C2 1.52, C16 1.51, H19 1.09, H27 1.09
C18: H6 1.08, C22 1.38, C25 1.39
C20: H9 1.08, H11 1.08, O21 1.43, C26 1.47
O21: C20 1.43, C26 1.42
C22: C4 1.38, F14 1.35, C18 1.38
C25: H8 1.08, C16 1.39, C18 1.39
C26: C3 1.51, C20 1.47, O21 1.42, H24 1.08

Double bonds: C2=O7, C10=O12
Aromatic bonds: C4:C5, C4:C22, C5:C16, C16:C25, C18:C22, C18:C25

SMILES: O=C(Cc1ccc(F)cc1)C(=O)C[C@H]1CO1

Atoms in the order of the SMILES: O7, C2, C17, C16, C25, C18, C22, F14, C4, C5, C10, O12, C3, C26, C20, O21